**Geometry (calculated, gas phase, Å, at the energy minimum)**

NC(=O)[C@@H]1C[C@H]1C(F)F, C5H7F2NO:

16
NC(=O)[C@@H]1C[C@H]1C(F)F
H -2.499 -1.452 -0.063
F 0.534 1.562 -2.068
C 0.636 1.945 -0.765
H 1.746 -0.523 -1.338
N -1.979 -1.662 0.766
C 1.357 -0.497 -0.333
H 1.875 -1.077 0.414
C 0.706 0.759 0.133
F -0.475 2.680 -0.486
H 0.793 0.994 1.184
C -0.144 -0.440 -0.197
H 1.498 2.606 -0.681
H -0.719 -0.394 -1.110
O -0.142 -1.275 2.025
H -2.450 -2.077 1.548
C -0.737 -1.151 0.970

Rotational constants (GHz): 3.041, 0.941, 0.885

NC(=O)[C@@H]1C[C@H]1C(N)=O, C5H8N2O2:

17
NC(=O)[C@@H]1C[C@H]1C(N)=O
O -0.394 -0.972 -2.303
H -1.878 0.863 3.213
C 0.652 0.070 -0.441
H 1.403 1.623 -2.335
H -2.512 -0.110 1.929
N 0.794 0.911 -2.686
C 0.877 -1.200 0.320
H 1.213 0.935 -0.118
H 0.786 -2.116 -0.241
H 0.625 0.844 -3.673
C -0.388 -0.428 0.539
H -1.284 -0.831 0.091
N -1.751 0.398 2.334
H 1.605 -1.158 1.115
C 0.297 -0.061 -1.881
C -0.501 0.343 1.808
O 0.455 0.889 2.330

Rotational constants (GHz): 3.475, 0.904, 0.870

NC(=O)[C@@H]1C[C@@H]1C1CCC1, C8H13NO:

23
NC(=O)[C@@H]1C[C@@H]1C1CCC1
H 2.658 2.641 0.269
H 0.098 -3.561 -0.252
H 2.098 0.267 0.823
C 1.824 2.161 -0.238
C -1.114 -1.436 0.480
C 1.693 0.627 -0.125
H -2.710 -0.365 1.591
H 1.809 2.480 -1.279
O -1.215 -1.223 -1.898
C 0.161 0.815 -0.026
H -0.280 0.787 -1.022
H -0.039 -3.400 -1.965
H -2.519 0.109 -0.172
H -1.060 -2.212 1.231
C -0.611 -0.061 0.907
C 0.423 2.279 0.402
C -2.072 -0.300 0.723
C -0.895 -1.880 -0.924
H 0.495 2.354 1.488
H -0.252 3.048 0.034
H -0.259 -0.037 1.932
H 2.077 0.012 -0.936
N -0.310 -3.106 -1.045

Rotational constants (GHz): 2.330, 0.866, 0.752

NC(=O)[C@@H]1C[C@@H]1[C@H]1CO1, C6H9NO2:

18
NC(=O)[C@@H]1C[C@@H]1[C@H]1CO1
H -1.676 -1.277 -0.447
C -1.178 -1.192 0.508
C -0.599 1.239 -0.152
H -1.322 2.664 1.363
O 0.310 -1.043 -1.956
H 2.809 -1.400 -0.088
H -0.737 0.983 -1.194
C 0.321 -1.135 0.427
O 0.329 2.310 0.072
H 0.887 -1.578 1.234
H -0.401 0.398 1.829
C -1.060 2.543 0.319
H 2.752 -1.405 -1.808
C 0.940 -1.206 -0.927
N 2.272 -1.491 -0.930
H -1.541 3.223 -0.373
H -1.618 -1.733 1.330
C -0.488 0.101 0.792

Rotational constants (GHz): 2.801, 1.145, 0.999

NC(=O)[C@@H]1C[C@H]1[C@H]1CO1, C6H9NO2:

18
NC(=O)[C@@H]1C[C@H]1[C@H]1CO1
C 2.357 -1.616 -0.478
H -0.852 -1.455 -0.060
O 2.380 -0.328 0.149
H 2.191 -1.594 -1.548
N -2.144 1.956 1.260
C -1.888 0.938 0.395
C -0.041 -0.742 -0.130
H 1.257 -1.591 1.414
H 3.107 -2.308 -0.120
O -2.776 0.265 -0.098
H 0.841 0.566 -1.671
C -0.096 0.208 -1.273
H -1.417 2.570 1.571
H -0.922 0.103 -1.958
H -3.101 2.208 1.420
H 0.281 1.321 0.606
C 1.272 -1.193 0.405
C -0.449 0.692 0.115

Rotational constants (GHz): 4.488, 0.872, 0.817

NC(=O)[C@@H]1C[C@@H]1CCl, C5H8ClNO:

16
NC(=O)[C@@H]1C[C@@H]1CCl
C 0.322 1.016 0.866
H 1.456 1.481 2.470
H -1.485 -0.969 0.772
O -0.753 1.134 1.427
H 1.394 0.768 -1.031
C -0.918 -1.585 0.083
H -1.565 -2.318 -0.389
C 0.454 0.550 -0.545
C -0.790 0.537 -1.390
C -0.203 -0.760 -0.936
H 0.349 -1.331 -1.669
H -1.680 0.876 -0.880
N 1.499 1.325 1.478
H 2.360 0.979 1.099
H -0.697 0.809 -2.429
Cl 0.259 -2.513 1.072

Rotational constants (GHz): 2.246, 1.350, 1.045